Geometry, calculated (isolated molecules, Å, at the energy minimum):

CS[C@@H]1CCC[C@H](C(N)=O)[C@H]([N+](=O)[O-])O1, C8H14N2O4S

Rotational constants (GHz): 0.773, 0.424, 0.334

29
C8H14N2O4S
O -1.7853 -0.5509 -2.7464
N -1.5447 0.2057 -1.8208
C -2.1147 2.4298 1.8104
C 0.6294 -0.6240 2.0256
H -1.2763 -1.1304 -0.2735
O -1.9828 1.3291 -1.6778
H 0.1114 -2.4532 0.9665
C -0.6372 -0.3767 -0.7377
C 0.9801 -1.8051 1.1141
H 0.3531 -0.9873 3.0163
H -2.0233 2.5111 0.7304
O -0.3126 0.6295 0.1510
C -0.5051 0.2545 1.5250
N 1.2925 1.1252 -2.2192
C 0.5861 -1.0446 -1.3483
H -2.9716 1.8142 2.0744
O 1.9040 -0.7587 -3.3155
H -2.2398 3.4191 2.2423
H -1.4637 -0.2721 1.5887
H 0.2630 -1.9519 -1.8532
H 2.2277 -2.1879 -0.6126
H 1.7136 -2.4113 1.6460
H 1.5190 -0.0008 2.1455
H 0.9093 1.5425 -1.3887
C 1.5914 -1.3920 -0.2296
C 1.3149 -0.2195 -2.4006
H 2.2384 -0.5296 -0.0575
H 1.8217 1.6889 -2.8591
S -0.5985 1.7462 2.5048

CS[C@H]1CCC[C@@H]([C@@H](O)C(N)=O)CCC1, C11H21NO2S

Rotational constants (GHz): 0.995, 0.276, 0.246

36
C11H21NO2S
H 2.2276 0.6901 0.0355
H 1.2578 1.1647 1.4224
C 2.5611 2.8265 -2.5222
C -1.1202 -1.7008 2.0126
H -1.4388 -2.0081 -0.7462
C -0.3755 -1.2576 3.2657
C -0.5876 0.1623 -2.2770
H 0.4310 -3.1243 3.4614
H 0.0350 -0.7314 -2.2098
H -2.6503 -0.3922 -2.1185
H 0.8861 -1.9659 4.6887
H 1.2092 -1.1946 1.2835
H -2.7808 -1.2198 0.0726
O -0.7257 -3.0324 1.6999
O -0.4766 -0.1143 3.6738
H -2.1848 -1.6788 2.2708
H -0.8528 0.2564 -3.3306
C 0.6368 -0.6665 0.5185
N 0.3683 -2.2089 3.8654
C 0.2405 1.4062 -1.9236
H -1.2440 -3.3319 0.9516
H -0.5895 1.8591 -0.0137
H -2.2178 0.9186 -1.0576
C -0.8606 -0.7137 0.8742
C 0.4080 1.7261 -0.4395
C 1.2051 0.7483 0.4137
H 2.8546 2.9597 -1.4833
H 0.8173 -1.2190 -0.4031
H 0.8797 2.7080 -0.3612
H 3.4489 2.8784 -3.1477
H 1.8759 3.6193 -2.8181
S 1.8190 1.2109 -2.8034
C -1.7676 -1.0571 -0.3095
H -1.1644 0.2542 1.2802
H -0.2601 2.2672 -2.3770
C -1.8649 -0.0387 -1.4485

CS[C@H]1CCC[C@H]([C@@H](O)C(N)=O)CCC1, C11H21NO2S

Rotational constants (GHz): 1.124, 0.243, 0.232

36
C11H21NO2S
H -2.4587 0.1492 -2.9400
H 0.9408 0.9526 2.6665
H -4.1638 0.2397 -2.6534
H 2.6467 -1.3096 -0.7449
H -2.3836 0.0940 0.3191
C 1.8282 0.6779 -0.6878
C -0.8295 -0.8700 -0.8035
H 0.5029 -2.5133 -1.2277
H -1.1903 1.2360 1.9728
H 0.9562 1.2148 -1.0687
H 0.8829 -0.5645 1.8322
H 2.8997 0.5091 1.1631
H 2.0482 2.6414 3.3287
C -1.3689 -0.2722 0.4993
H -0.7092 -0.0668 -1.5407
C 1.9772 0.9726 0.8017
H 2.6889 1.1154 -1.1968
C -3.2225 -1.2322 -1.6145
H -0.5043 1.7166 0.4533
H -2.9515 -2.9908 -0.3257
C -1.8508 -1.8590 -1.3859
C -0.5837 0.8722 1.1424
N -3.2757 -0.1903 -2.4719
S 2.2284 2.7755 0.9136
C 2.8107 2.9303 2.6091
H 3.7095 2.3361 2.7625
H -1.4788 -2.1990 -2.3608
C 0.5193 -1.5937 -0.6401
O -4.2061 -1.6713 -1.0433
C 1.7463 -0.7930 -1.0875
H 3.0510 3.9799 2.7607
O -2.0072 -2.9684 -0.5413
H -1.4647 -1.0880 1.2199
C 0.8092 0.5126 1.6777
H 0.6197 -1.9237 0.3918
H 1.7835 -0.8202 -2.1800

CS[C@@H]1CCC[C@H]([C@@H](O)[C@@H]2CCc3[nH]ncc3C2)C1, C15H24N2OS

Rotational constants (GHz): 0.866, 0.132, 0.123

43
C15H24N2OS
H -2.2872 1.7889 0.6879
H 5.0700 -0.5585 -1.5013
C 2.9842 -0.9222 -1.0364
H 3.2870 -1.5442 -0.1881
C -0.7437 -0.4309 0.0153
C 1.7257 -0.1403 -0.6419
H -4.4964 0.7470 0.3117
H 3.4206 2.9645 2.1452
H -1.5092 -2.2900 0.8206
H 1.9553 -0.0232 1.5008
N 5.0594 2.7486 0.8818
H 3.9468 0.4593 -2.3907
C -3.6031 0.2899 -0.1156
C 4.1402 0.0066 -1.4146
H -0.4581 1.4941 -0.9297
H 1.4991 0.5599 -1.4530
S -4.3353 -2.1860 0.9504
H -2.8976 -0.4760 1.7674
H -6.3656 -2.0716 2.1401
H 6.1510 1.9569 -0.6388
C -1.8519 -1.4729 0.1808
C -3.1189 -0.8555 0.7642
C -2.5069 1.3382 -0.2852
H -2.8599 2.1429 -0.9313
H -5.2349 -0.8510 2.7422
H 0.8193 -1.8780 0.2052
H -0.5201 -0.0429 1.0155
C -5.6361 -1.3211 1.8458
H -3.8833 -0.1190 -1.0904
C 3.8447 2.4260 1.3139
H 1.1639 1.3782 0.8049
C 0.5383 -1.0871 -0.5056
H -6.1286 -0.5773 1.2248
C 4.2460 1.0603 -0.3685
C 3.2839 1.3694 0.5642
H -1.4118 0.3563 -1.8651
C 1.9694 0.6601 0.6442
N 5.2807 1.9023 -0.1441
H 2.7527 -1.5858 -1.8664
H -0.2919 -2.3782 -1.7166
C -1.2301 0.7267 -0.8531
O 0.3424 -1.6634 -1.7963
H -2.1101 -1.9012 -0.7943